Bond lengths and angles, computed (isolated molecules, atoms numbered as in the SMILES, hydrogens last):

**CSC[SiH2]CCO**

bond    length (Å)
C1-S2   1.800
S2-C3   1.802
C3-Si4  1.884
Si4-C5  1.874
C5-C6   1.524
C6-O7   1.421

angle      value (degrees)
C1-S2-C3   100.0
S2-C3-Si4  110.9
C3-Si4-C5  112.6
Si4-C5-C6  114.0
C5-C6-O7   112.5

**CC(=O)NC[P@@](CC(C)(C)C)N1CCCS[C@H]1B(O)O**

bond     length (Å)
C1-C2    1.508
C2=O3    1.220
C2-N4    1.361
N4-C5    1.442
C5-P6    1.849
P6-C7    1.850
C7-C8    1.539
C8-C9    1.527
C8-C10   1.528
C8-C11   1.528
P6-N12   1.714
N12-C13  1.461
C13-C14  1.528
C14-C15  1.523
C15-S16  1.813
S16-C17  1.829
C17-B18  1.596
B18-O19  1.353
B18-O20  1.363
C17-N12  1.451

angle      value (degrees)
C1-C2-O3   122.1
C1-C2-N4   115.0
O3-C2-N4   122.9
C2-N4-C5   121.1
N4-C5-P6   111.9
C5-P6-C7   97.7
C5-P6-N12  106.2
C7-P6-N12  100.7
P6-C7-C8   114.4
C7-C8-C9   110.6
C7-C8-C10  110.1
C7-C8-C11  108.1
C9-C8-C10  109.7
C9-C8-C11  109.2

**CO[C@@H](N)c1sc(NC[C@@H]2CCOCNC2)c(Br)c1CC(C)=O**

bond      length (Å)
C1-O2     1.419
O2-C3     1.426
C3-N4     1.432
C3-C5     1.505
C5:S6     1.728
S6:C7     1.728
C7-N8     1.382
N8-C9     1.458
C9-C10    1.531
C10-C11   1.534
C11-C12   1.524
C12-O13   1.415
O13-C14   1.424
C14-N15   1.429
N15-C16   1.457
C7:C17    1.367
C17-Br18  1.880
C17:C19   1.428
C19-C20   1.493
C20-C21   1.522
C21-C22   1.505
C21=O23   1.209
C19:C5    1.365
C16-C10   1.532

angle       value (degrees)
C1-O2-C3    111.9
O2-C3-N4    110.6
O2-C3-C5    110.7
N4-C3-C5    110.8
C3-C5-S6    119.8
C3-C5-C19   128.2
S6-C5-C19   112.0
C5-S6-C7    92.4
S6-C7-N8    121.8
S6-C7-C17   109.7
N8-C7-C17   128.4
C7-N8-C9    117.9
N8-C9-C10   115.4
C9-C10-C11  108.4

**O=C[C@@H]1CC[C@@H]1C1CC1**

bond   length (Å)
O1=C2  1.209
C2-C3  1.498
C3-C4  1.539
C4-C5  1.544
C5-C6  1.545
C6-C7  1.495
C7-C8  1.503
C8-C9  1.505
C6-C3  1.571
C9-C7  1.503

angle     value (degrees)
O1-C2-C3  124.8
C2-C3-C4  114.3
C2-C3-C6  111.0
C4-C3-C6  88.3
C3-C4-C5  89.1
C4-C5-C6  89.1
C5-C6-C7  118.9
C5-C6-C3  87.9
C7-C6-C3  120.1
C6-C7-C8  119.7
C6-C7-C9  118.7
C8-C7-C9  60.1
C7-C8-C9  59.9
C8-C9-C7  60.0